Calculated bonds broken and formed (isolated molecules, 298.15 K, bond dissociation enthalpies in kcal/mol, ±0.5 kcal/mol):

COC1NC(=O)C1C=O + C -> COC1NC(=O)C1C + C=O
Broken: C-C in COC1NC(=O)C1C=O 83.1, C-H in C 104.7
Formed: C-C in COC1NC(=O)C1C 91.4, C-H in C=O 88.1
ΔH = 187.8 - 179.5 = 8.3 kcal/mol